One bond to hydrogen stretched or pressed: calculated positions (Å) and forces (eV/Å, ±0.009); atoms in the order of the SMILES, hydrogens last

molecule	bond	relaxed length (Å)	length (Å)	force on H, away from its neighbour (eV/Å)	energy above the relaxed shape (eV)
C=C(/C=C\c1ccc(C)cc1)NC(C)=O	C4–H19	1.084	1.300	-4.057	0.539
COC/C=C\[C@@H](C=O)CC(=O)O	C6–H20	1.093	0.961	6.357	0.368
C/N=C(\O)CCC(C)=O	C1–H12	1.092	1.420	-4.327	0.970
C=C[C@@H](OC/C=C/SC)N(C)C	C11–H24	1.088	1.001	3.772	0.152
O=C[C@@H]1CC[C@@H](S)C1=O	C6–H16	1.086	1.412	-4.451	0.989
CC(=O)C/C(O)=C/c1ccncc1	C1–H14	1.084	0.998	3.842	0.154

# C=C(/C=C\c1ccc(C)cc1)NC(C)=O

30
positions, forces
C 0.212 3.407 2.084 0.008 0.020 0.000
C 0.204 2.100 1.774 -0.034 -0.071 -0.046
C 1.273 1.224 2.275 0.230 -0.078 0.198
C 1.680 0.020 1.835 2.501 -1.683 1.912
C 1.249 -0.711 0.627 0.139 -0.123 0.147
C 0.916 -2.067 0.707 -0.027 0.001 -0.033
C 0.502 -2.766 -0.419 0.000 0.042 0.025
C 0.427 -2.143 -1.665 0.012 -0.006 0.017
C 0.008 -2.912 -2.885 0.004 0.015 -0.013
C 0.784 -0.797 -1.748 -0.024 -0.020 -0.031
C 1.191 -0.091 -0.624 0.040 0.046 0.049
N -0.800 1.470 1.026 -0.020 0.012 -0.012
C -1.781 2.056 0.269 0.008 0.034 0.007
C -2.601 1.064 -0.523 0.006 -0.030 0.020
O -1.965 3.255 0.207 0.005 -0.032 0.005
H -0.551 4.081 1.737 0.003 -0.007 0.006
H 1.026 3.780 2.687 0.005 0.004 -0.001
H 1.780 1.624 3.144 -0.022 0.003 -0.029
H 2.589 -0.578 2.547 -2.835 1.871 -2.218
H 0.966 -2.569 1.664 0.020 -0.001 0.009
H 0.232 -3.810 -0.328 -0.003 -0.017 -0.004
H -0.393 -2.249 -3.649 0.000 -0.002 -0.001
H 0.856 -3.443 -3.319 0.000 0.001 0.003
H -0.753 -3.651 -2.640 -0.004 -0.009 -0.001
H 0.746 -0.295 -2.707 0.002 -0.001 0.009
H 1.464 0.952 -0.710 0.002 0.000 -0.002
H -0.725 0.471 0.948 -0.008 0.003 0.004
H -2.080 0.838 -1.453 0.003 0.001 -0.003
H -3.560 1.513 -0.757 -0.015 0.011 -0.006
H -2.750 0.130 0.017 0.001 0.015 -0.010

# COC/C=C\[C@@H](C=O)CC(=O)O

24
positions, forces
C 2.049 -0.663 2.536 0.003 0.006 0.010
O 0.916 0.061 2.111 -0.017 -0.003 -0.038
C 1.271 1.030 1.136 0.020 -0.018 0.008
C 0.035 1.739 0.671 -0.029 0.001 -0.022
C -0.958 1.126 0.024 -0.108 0.102 -0.018
C -0.992 -0.340 -0.305 -5.351 2.391 -1.233
C -1.970 -1.022 0.629 -0.112 0.026 -0.018
O -2.909 -1.686 0.261 -0.011 -0.005 0.015
C -1.329 -0.594 -1.762 -0.106 0.037 -0.060
C -0.161 -0.284 -2.656 0.019 0.009 -0.001
O 0.992 -0.223 -2.310 -0.026 -0.003 0.020
O -0.542 -0.103 -3.935 -0.029 -0.007 0.015
H 2.514 -1.193 1.700 0.006 -0.003 -0.006
H 1.715 -1.382 3.278 -0.001 -0.005 0.007
H 2.794 0.000 2.987 -0.004 -0.003 -0.001
H 1.762 0.537 0.287 -0.009 -0.008 0.007
H 1.982 1.741 1.566 0.002 0.000 -0.002
H -0.047 2.799 0.874 0.004 -0.022 -0.004
H -1.827 1.700 -0.277 0.001 0.008 0.012
H -0.132 -0.718 -0.102 5.707 -2.466 1.327
H -1.756 -0.865 1.698 0.002 -0.010 -0.002
H -1.592 -1.642 -1.915 0.000 -0.009 0.001
H -2.194 -0.017 -2.086 0.015 -0.018 -0.005
H 0.265 0.051 -4.440 0.024 0.003 -0.010

# C/N=C(\O)CCC(C)=O

20
positions, forces
C -2.336 2.524 -0.822 2.615 1.627 1.340
N -1.842 1.207 -1.202 -0.013 0.553 0.098
C -1.280 0.538 -0.285 0.071 -0.105 0.302
O -1.144 1.006 0.978 -0.027 -0.016 -0.169
C -0.738 -0.835 -0.568 -0.016 -0.008 -0.032
C 0.787 -0.936 -0.516 -0.011 0.001 -0.003
C 1.386 -1.007 0.867 0.020 -0.009 0.021
C 2.821 -1.446 0.957 -0.017 0.007 0.000
O 0.746 -0.746 1.868 0.001 -0.003 -0.004
H -3.148 2.441 -0.098 0.239 0.150 0.167
H -2.707 3.029 -1.708 0.258 0.166 0.084
H -1.319 3.315 -0.226 -3.152 -2.350 -1.810
H -0.623 0.367 1.493 0.034 -0.035 0.007
H -1.169 -1.548 0.138 -0.002 0.009 0.005
H -1.076 -1.097 -1.566 -0.001 0.000 0.009
H 1.249 -0.087 -1.029 0.010 0.010 -0.002
H 1.123 -1.822 -1.059 -0.007 0.000 -0.005
H 2.862 -2.527 0.816 0.000 -0.008 -0.008
H 3.229 -1.199 1.931 -0.006 0.003 0.004
H 3.416 -0.993 0.165 0.003 0.010 -0.004

# C=C[C@@H](OC/C=C/SC)N(C)C

29
positions, forces
C 1.834 -0.879 -1.931 -0.002 -0.011 0.009
C 1.868 -1.635 -0.837 -0.002 0.005 0.001
C 1.153 -1.307 0.447 -0.014 0.010 -0.019
O 0.520 -0.030 0.382 0.025 -0.001 0.009
C 1.388 1.034 0.703 -0.040 -0.002 0.023
C 0.726 2.340 0.409 0.000 -0.021 -0.019
C -0.517 2.439 -0.065 0.005 0.033 0.014
S -1.320 3.964 -0.370 -0.004 -0.006 0.009
C -2.764 3.361 -1.261 0.014 -0.011 0.002
N 0.202 -2.327 0.782 0.072 0.041 -0.002
C -0.314 -2.165 2.132 1.991 2.853 -0.797
C -0.889 -2.445 -0.175 0.007 0.022 0.011
H 1.262 0.039 -1.955 0.002 0.003 0.000
H 2.370 -1.168 -2.823 0.007 0.001 -0.005
H 2.434 -2.558 -0.817 -0.004 0.005 -0.001
H 1.888 -1.284 1.262 -0.009 -0.003 -0.007
H 1.662 0.981 1.766 0.003 0.005 -0.021
H 2.317 0.957 0.127 0.017 -0.002 -0.011
H 1.318 3.228 0.600 0.003 0.002 0.005
H -1.099 1.547 -0.252 -0.009 -0.024 -0.009
H -3.341 2.683 -0.637 -0.005 -0.005 -0.001
H -2.473 2.865 -2.184 0.001 0.008 -0.003
H -3.374 4.229 -1.498 -0.003 0.011 -0.004
H -0.874 -2.961 2.365 -2.109 -3.007 0.860
H -0.926 -1.262 2.242 0.052 0.055 -0.008
H 0.516 -2.113 2.836 0.018 0.056 -0.024
H -1.476 -3.327 0.073 -0.013 -0.014 0.002
H -0.490 -2.564 -1.178 -0.004 -0.006 -0.013
H -1.551 -1.571 -0.162 0.001 0.000 -0.001

# O=C[C@@H]1CC[C@@H](S)C1=O

17
positions, forces
O 0.951 2.518 0.963 -0.006 -0.025 0.008
C 0.012 1.825 1.264 -0.005 0.054 -0.013
C -0.021 0.319 1.079 -0.002 -0.046 -0.037
C 1.233 -0.248 0.426 -0.011 -0.016 0.004
C 0.913 -0.233 -1.077 -0.029 0.056 -0.226
C -0.570 -0.582 -1.163 -1.774 1.039 -3.184
S -0.771 -2.387 -1.021 -0.015 0.224 -0.083
C -1.162 0.024 0.100 -0.235 0.104 -0.243
O -2.326 0.265 0.293 0.011 -0.007 0.070
H -0.911 2.257 1.681 0.001 -0.005 0.003
H -0.280 -0.117 2.045 -0.005 0.002 -0.009
H 2.110 0.351 0.657 -0.011 0.002 -0.017
H 1.399 -1.267 0.767 0.001 -0.009 0.009
H 1.540 -0.913 -1.651 -0.013 -0.003 -0.003
H 1.058 0.773 -1.474 0.009 -0.006 0.016
H -1.229 -0.116 -2.321 2.075 -1.360 3.697
H -2.096 -2.363 -0.832 0.007 -0.003 0.006

# CC(=O)C/C(O)=C/c1ccncc1

24
positions, forces
C 2.705 2.956 1.195 0.172 -2.899 -2.190
C 1.403 2.758 0.485 0.017 -0.116 -0.080
O 0.423 3.438 0.723 0.011 0.029 0.025
C 1.333 1.667 -0.570 -0.026 0.012 -0.013
C 0.127 0.781 -0.401 0.020 0.037 -0.005
O -1.058 1.420 -0.279 -0.013 0.000 -0.007
C 0.232 -0.558 -0.424 0.033 -0.040 -0.005
C -0.827 -1.555 -0.316 0.021 -0.023 0.005
C -0.473 -2.910 -0.333 0.016 -0.011 0.000
C -1.455 -3.883 -0.230 0.029 0.018 -0.002
N -2.758 -3.616 -0.114 -0.028 -0.001 0.000
C -3.094 -2.323 -0.101 0.049 0.012 0.001
C -2.191 -1.272 -0.196 -0.052 0.021 -0.005
H 2.657 3.751 1.796 -0.183 3.060 2.316
H 2.928 2.060 1.777 0.005 -0.043 -0.043
H 3.509 3.073 0.469 -0.005 -0.042 -0.027
H 2.239 1.067 -0.575 0.003 0.003 0.004
H 1.262 2.184 -1.533 -0.001 -0.013 0.012
H -0.875 2.337 -0.016 0.003 -0.001 0.007
H 1.234 -0.949 -0.551 -0.031 0.009 0.002
H 0.565 -3.202 -0.426 -0.021 0.009 0.003
H -1.182 -4.931 -0.241 -0.003 -0.003 -0.001
H -4.151 -2.111 -0.009 -0.020 -0.002 0.003
H -2.545 -0.254 -0.178 0.005 -0.021 0.001